# Computed bonds broken and formed (gas phase, 298.15 K, bond dissociation enthalpies in kcal/mol, ±0.5 kcal/mol)

CC#CC(=O)C1CO1 + hydrogen bromide (Br) -> CC#CBr + formyloxirane (O=CC1CO1); broken C-C in CC#CC(=O)C1CO1 117.5, Br-H in hydrogen bromide (Br) 87.2; formed C-Br in CC#CBr 95.5, C-H in formyloxirane (O=CC1CO1) 91.2; ΔH 204.7 - 186.7 = 18.0 kcal/mol